Electron affinities of radicals (computed, isolated molecules, 298.15 K, ±0.5 kcal/mol)

radical: anion; electron affinity (kcal/mol)
O=[N+]([O-])C1=N[N]C=C1: O=[N+]([O-])c1cc[n-]n1; 95.5
O=[N+]([O-])C1=CC=N[N]1: O=[N+]([O-])c1ccn[n-]1; 94.8